**Bond strengths of NCC#CCC(=O)O (computed, isolated molecules, 298.15 K, machine-learned potential, ±1.9 kJ/mol)**

bond  radicals formed                         bond dissociation enthalpy (kJ/mol)
C-N   amino radical, [NH2] + [CH2]C#CCC(=O)O  311
C-C   [CH2]C#CCN + O=[C]O                     331
C-H   N[CH]C#CCC(=O)O + hydrogen atom, [H]    343
C-H   NCC#C[CH]C(=O)O + hydrogen atom, [H]    354
N-H   [NH]CC#CCC(=O)O + hydrogen atom, [H]    423
C-O   NCC#CC[C]=O + hydroxyl radical, [OH]    456
O-H   NCC#CCC([O])=O + hydrogen atom, [H]     458
C-C   [CH2]N + [C]#CCC(=O)O                   492
C-C   [C]#CCN + [CH2]C(=O)O                   494